Conformers (calculated, gas phase, atoms numbered as in the SMILES, hydrogens last, from a machine-learned potential, ±0.1 kcal/mol)

CC(C)[SiH2]OCC1CC1:

| conformer | shape | ΔE (kcal/mol) |
| --- | --- | --- |
| 1 | C1-C2-Si4-O5 -179°; C2-Si4-O5-C6 -91°; Si4-O5-C6-C7 73°; O5-C6-C7-C8 -88° | 0.00 |
| 2 | C1-C2-Si4-O5 -51°; C2-Si4-O5-C6 -78°; Si4-O5-C6-C7 105°; O5-C6-C7-C8 -90° | 0.49 |
| 3 | C1-C2-Si4-O5 62°; C2-Si4-O5-C6 180°; Si4-O5-C6-C7 -179°; O5-C6-C7-C8 -83° | 0.50 |
| 4 | C1-C2-Si4-O5 62°; C2-Si4-O5-C6 180°; Si4-O5-C6-C7 180°; O5-C6-C7-C8 35° | 0.52 |
| 5 | C1-C2-Si4-O5 -54°; C2-Si4-O5-C6 -178°; Si4-O5-C6-C7 -175°; O5-C6-C7-C8 -82° | 0.52 |

CC(C)[SiH2]OCC=O:

| conformer | shape | ΔE (kcal/mol) |
| --- | --- | --- |
| 1 | C1-C2-Si4-O5 -52°; C2-Si4-O5-C6 -111°; Si4-O5-C6-C7 57°; O5-C6-C7-O8 -7° | 0.00 |
| 2 | C1-C2-Si4-O5 -179°; C2-Si4-O5-C6 -141°; Si4-O5-C6-C7 -49°; O5-C6-C7-O8 7° | 0.27 |
| 3 | C1-C2-Si4-O5 61°; C2-Si4-O5-C6 -142°; Si4-O5-C6-C7 -49°; O5-C6-C7-O8 7° | 0.39 |
| 4 | C1-C2-Si4-O5 -57°; C2-Si4-O5-C6 177°; Si4-O5-C6-C7 -179°; O5-C6-C7-O8 -180° | 0.70 |
| 5 | C1-C2-Si4-O5 67°; C2-Si4-O5-C6 -139°; Si4-O5-C6-C7 72°; O5-C6-C7-O8 -6° | 0.83 |

CC(C)[SiH2]OCCO:

| conformer | shape | ΔE (kcal/mol) |
| --- | --- | --- |
| 1 | C1-C2-Si4-O5 58°; C2-Si4-O5-C6 180°; Si4-O5-C6-C7 -179°; O5-C6-C7-O8 -60°; C6-C7-O8-H22 51° | 0.00 |
| 2 | C1-C2-Si4-O5 51°; C2-Si4-O5-C6 61°; Si4-O5-C6-C7 -168°; O5-C6-C7-O8 59°; C6-C7-O8-H22 -54° | 0.03 |
| 3 | C1-C2-Si4-O5 -178°; C2-Si4-O5-C6 -62°; Si4-O5-C6-C7 175°; O5-C6-C7-O8 -59°; C6-C7-O8-H22 53° | 0.06 |
| 4 | C1-C2-Si4-O5 -62°; C2-Si4-O5-C6 180°; Si4-O5-C6-C7 -179°; O5-C6-C7-O8 -60°; C6-C7-O8-H22 51° | 0.06 |
| 5 | C1-C2-Si4-O5 58°; C2-Si4-O5-C6 -83°; Si4-O5-C6-C7 -152°; O5-C6-C7-O8 -59°; C6-C7-O8-H22 51° | 0.58 |

CC(C)[SiH2]OCN:

| conformer | shape | ΔE (kcal/mol) |
| --- | --- | --- |
| 1 | C1-C2-Si4-O5 179°; C2-Si4-O5-C6 180°; Si4-O5-C6-N7 179°; O5-C6-N7-H19 60° | 0.00 |
| 2 | C1-C2-Si4-O5 62°; C2-Si4-O5-C6 180°; Si4-O5-C6-N7 180°; O5-C6-N7-H19 -60° | 0.05 |
| 3 | C1-C2-Si4-O5 -53°; C2-Si4-O5-C6 -63°; Si4-O5-C6-N7 -173°; O5-C6-N7-H19 -59° | 0.33 |
| 4 | C1-C2-Si4-O5 57°; C2-Si4-O5-C6 -86°; Si4-O5-C6-N7 -134°; O5-C6-N7-H19 60° | 0.39 |
| 5 | C1-C2-Si4-O5 -61°; C2-Si4-O5-C6 97°; Si4-O5-C6-N7 177°; O5-C6-N7-H19 60° | 0.90 |

CC(C)[SiH2]OCS(C)(=O)=O:

| conformer | shape | ΔE (kcal/mol) |
| --- | --- | --- |
| 1 | C1-C2-Si4-O5 -56°; C2-Si4-O5-C6 -111°; Si4-O5-C6-S7 83°; O5-C6-S7-C8 61° | 0.00 |
| 2 | C1-C2-Si4-O5 -177°; C2-Si4-O5-C6 33°; Si4-O5-C6-S7 70°; O5-C6-S7-C8 59° | 0.46 |
| 3 | C1-C2-Si4-O5 61°; C2-Si4-O5-C6 143°; Si4-O5-C6-S7 76°; O5-C6-S7-C8 61° | 0.62 |
| 4 | C1-C2-Si4-O5 -180°; C2-Si4-O5-C6 145°; Si4-O5-C6-S7 76°; O5-C6-S7-C8 61° | 0.64 |
| 5 | C1-C2-Si4-O5 77°; C2-Si4-O5-C6 -40°; Si4-O5-C6-S7 -75°; O5-C6-S7-C8 -60° | 1.68 |

CC(C)[SiH2]OC[S@@](C)=O:

| conformer | shape | ΔE (kcal/mol) |
| --- | --- | --- |
| 1 | C1-C2-Si4-O5 177°; C2-Si4-O5-C6 112°; Si4-O5-C6-S7 -78°; O5-C6-S7-C8 -60° | 0.00 |
| 2 | C1-C2-Si4-O5 -168°; C2-Si4-O5-C6 -97°; Si4-O5-C6-S7 87°; O5-C6-S7-C8 -177° | 1.29 |
| 3 | C1-C2-Si4-O5 -73°; C2-Si4-O5-C6 134°; Si4-O5-C6-S7 -90°; O5-C6-S7-C8 -59° | 1.45 |
| 4 | C1-C2-Si4-O5 58°; C2-Si4-O5-C6 -131°; Si4-O5-C6-S7 95°; O5-C6-S7-C8 -178° | 2.61 |